## Electron affinities of radicals, calculated (isolated molecules, 298.15 K, from a machine-learned potential, ±1.9 kJ/mol)

radical          anion             electron affinity (kJ/mol)
C1CC2NCSCC2[N]1  C1CC2NCSCC2[N-]1  106
C1CC2[N]SCC12    C1CC2[N-]SCC12    82